Calculated conformers (isolated molecules, atoms numbered as in the SMILES, hydrogens last, ±0.4 kJ/mol):

COC(=O)[C@@]1(N)[C@@H]2[C@@H](C(=O)O)CCC[C@H]2N1C(C)C:

conformer: shape, relative energy (kJ/mol)
1: C1-O2-C3-O4 -1°; O2-C3-C5-N6 -161°; C3-C5-N6-H23 -162°; C7-C8-C9-O10 10°; C8-C9-O11-H27 -179°; C5 on C7 equatorial; C9 on C8 equatorial; N16 on C15 equatorial, 0.00
2: C1-O2-C3-O4 -1°; O2-C3-C5-N6 23°; C3-C5-N6-H23 -49°; C7-C8-C9-O10 -43°; C8-C9-O11-H27 179°; C5 on C7 equatorial; C9 on C8 equatorial; N16 on C15 equatorial, 1.43
3: C1-O2-C3-O4 -2°; O2-C3-C5-N6 60°; C3-C5-N6-H23 -48°; C7-C8-C9-O10 110°; C8-C9-O11-H27 176°; C5 on C7 equatorial; C9 on C8 equatorial; N16 on C15 equatorial, 8.10
4: C1-O2-C3-O4 -1°; O2-C3-C5-N6 1°; C3-C5-N6-H23 44°; C7-C8-C9-O10 128°; C8-C9-O11-H27 -180°; C5 on C7 equatorial; C9 on C8 equatorial; N16 on C15 equatorial, 9.40
5: C1-O2-C3-O4 -1°; O2-C3-C5-N6 57°; C3-C5-N6-H23 -45°; C7-C8-C9-O10 -73°; C8-C9-O11-H27 -176°; C5 on C7 equatorial; C9 on C8 equatorial; N16 on C15 equatorial, 10.13

COC(=O)[C@@]1(N)[C@@H]2[C@@H](CCC[C@H]2C(=O)O)N1C(C)C:

1: C1-O2-C3-O4 -2°; O2-C3-C5-N6 -176°; C3-C5-N6-H23 -35°; C11-C12-C13-O14 118°; C12-C13-O15-H34 179°, 0.00
2: C1-O2-C3-O4 4°; O2-C3-C5-N6 -8°; C3-C5-N6-H23 -48°; C11-C12-C13-O14 128°; C12-C13-O15-H34 -179°, 0.69
3: C1-O2-C3-O4 2°; O2-C3-C5-N6 -4°; C3-C5-N6-H23 -46°; C11-C12-C13-O14 -43°; C12-C13-O15-H34 179°, 9.35
4: C1-O2-C3-O4 3°; O2-C3-C5-N6 6°; C3-C5-N6-H23 -176°; C11-C12-C13-O14 122°; C12-C13-O15-H34 -179°, 9.47
5: C1-O2-C3-O4 1°; O2-C3-C5-N6 8°; C3-C5-N6-H23 -175°; C11-C12-C13-O14 -44°; C12-C13-O15-H34 179°, 14.62

COC(=O)[C@@]1(N)[C@H]2[C@@H](C(=O)O)CCC[C@@H]2N1C(C)C:

1: C1-O2-C3-O4 -3°; O2-C3-C5-N6 -164°; C3-C5-N6-H23 -32°; C7-C8-C9-O10 118°; C8-C9-O11-H27 -178°, 0.00
2: C1-O2-C3-O4 -5°; O2-C3-C5-N6 133°; C3-C5-N6-H23 -167°; C7-C8-C9-O10 30°; C8-C9-O11-H27 -178°; C5 on C7 equatorial; C9 on C8 axial; N16 on C15 equatorial, 4.45
3: C1-O2-C3-O4 0°; O2-C3-C5-N6 -5°; C3-C5-N6-H23 173°; C7-C8-C9-O10 119°; C8-C9-O11-H27 -179°, 11.21
4: C1-O2-C3-O4 2°; O2-C3-C5-N6 32°; C3-C5-N6-H23 -166°; C7-C8-C9-O10 -106°; C8-C9-O11-H27 -177°; C5 on C7 equatorial; C9 on C8 axial; N16 on C15 equatorial, 12.15
5: C1-O2-C3-O4 -3°; O2-C3-C5-N6 -155°; C3-C5-N6-H23 -35°; C7-C8-C9-O10 119°; C8-C9-O11-H27 -178°, 13.41

COC(=O)[C@@]1(N)CC[C@H](C(=O)Nc2cccc3cnccc23)C1:

1: C1-O2-C3-O4 0°; O2-C3-C5-N6 19°; C3-C5-N6-H27 -48°; C8-C9-C10-O11 117°; C9-C10-N12-C13 -179°; hydrogen bond N12-H···N6 2.07 Å, 0.00
2: C1-O2-C3-O4 1°; O2-C3-C5-N6 -169°; C3-C5-N6-H27 76°; C8-C9-C10-O11 84°; C9-C10-N12-C13 179°; hydrogen bond N12-H···N6 2.01 Å, 2.28
3: C1-O2-C3-O4 1°; O2-C3-C5-N6 -174°; C3-C5-N6-H27 -42°; C8-C9-C10-O11 106°; C9-C10-N12-C13 169°; hydrogen bond N12-H···N6 2.01 Å, 6.94
4: C1-O2-C3-O4 0°; O2-C3-C5-N6 172°; C3-C5-N6-H27 37°; C8-C9-C10-O11 -134°; C9-C10-N12-C13 177°, 14.38

COC(=O)[C@@]1(N)CC[C@@H](OC)[C@@H]1P(C)C:

1: C1-O2-C3-O4 1°; O2-C3-C5-N6 174°; C3-C5-N6-H19 -76°; C8-C9-O10-C11 -78°; C9-C12-P13-C14 63°, 0.00
2: C1-O2-C3-O4 0°; O2-C3-C5-N6 -3°; C3-C5-N6-H19 49°; C8-C9-O10-C11 -78°; C9-C12-P13-C14 163°, 4.13
3: C1-O2-C3-O4 1°; O2-C3-C5-N6 165°; C3-C5-N6-H19 -59°; C8-C9-O10-C11 -72°; C9-C12-P13-C14 85°, 4.18
4: C1-O2-C3-O4 -1°; O2-C3-C5-N6 -44°; C3-C5-N6-H19 64°; C8-C9-O10-C11 -80°; C9-C12-P13-C14 72°, 9.64
5: C1-O2-C3-O4 0°; O2-C3-C5-N6 52°; C3-C5-N6-H19 -54°; C8-C9-O10-C11 -70°; C9-C12-P13-C14 56°, 12.01

COC(=O)[C@@]1(N)CC[C@@H](OC)[C@H]1P(C)C:

1: C1-O2-C3-O4 7°; O2-C3-C5-N6 -158°; C3-C5-N6-H19 61°; C8-C9-O10-C11 -79°; C9-C12-P13-C14 -53°, 0.00
2: C1-O2-C3-O4 7°; O2-C3-C5-N6 -164°; C3-C5-N6-H19 75°; C8-C9-O10-C11 -73°; C9-C12-P13-C14 -167°, 6.18
3: C1-O2-C3-O4 -7°; O2-C3-C5-N6 45°; C3-C5-N6-H19 68°; C8-C9-O10-C11 -72°; C9-C12-P13-C14 -163°, 7.02
4: C1-O2-C3-O4 -6°; O2-C3-C5-N6 56°; C3-C5-N6-H19 64°; C8-C9-O10-C11 -71°; C9-C12-P13-C14 30°, 10.29
5: C1-O2-C3-O4 -6°; O2-C3-C5-N6 55°; C3-C5-N6-H19 65°; C8-C9-O10-C11 -153°; C9-C12-P13-C14 30°, 12.28